Reaction thermochemistry (computed, gas phase, 298.15 K, ±0.8 kcal/mol)

reaction	type	ΔH (kcal/mol)
O=Cc1nccc(C(=O)O)n1 + NO -> O=C(O)c1ccnc(C=NO)n1 + O	oxime formation	-15.8
O=Cc1nccc(C(=O)O)n1 + CO -> COC(=O)c1ccnc(C=O)n1 + O	esterification with methanol	-2.3
O=Cc1nccc(C(=O)O)n1 + O[N+](=O)[O-] -> O=Cc1ncc([N+](=O)[O-])c(C(=O)O)n1 + O	nitration of the aromatic ring with nitric acid	-16.1
CC(C)(C)c1ccc2c([N+](=O)[O-])c[nH]c2c1 + O[N+](=O)[O-] -> CC(C)(C)c1ccc2c([N+](=O)[O-])c[nH]c2c1[N+](=O)[O-] + O	nitration of the aromatic ring with nitric acid	-22.9
CC(C)(C)c1ccc2c([N+](=O)[O-])c[nH]c2c1 + C -> CC + CC(C)c1ccc2c([N+](=O)[O-])c[nH]c2c1	exchange of groups with methane	3.9
CC(C)(C)c1ccc2c([N+](=O)[O-])c[nH]c2c1 + ClCl -> CC(C)(C)c1ccc2c([N+](=O)[O-])c(Cl)[nH]c2c1 + Cl	chlorination of the aromatic ring	-24.1
CC(C)(C)c1ccc2c([N+](=O)[O-])c[nH]c2c1 + O[N+](=O)[O-] -> CC(C)(C)c1cc([N+](=O)[O-])c2c([N+](=O)[O-])c[nH]c2c1 + O	nitration of the aromatic ring with nitric acid	-22.9
Cc1nc(O)nn1CC(=O)c1cnc[nH]1 + O[N+](=O)[O-] -> Cc1nc(O)nn1CC(=O)c1cnc([N+](=O)[O-])[nH]1 + O	nitration of the aromatic ring with nitric acid	-23.8
Cc1nc(O)nn1CC(=O)c1cnc[nH]1 + NO -> Cc1nc(O)nn1CC(=NO)c1cnc[nH]1 + O	oxime formation	-12.3
Cc1nc(O)nn1CC(=O)c1cnc[nH]1 + ClCl -> Cc1nc(O)nn1C(Cl)C(=O)c1cnc[nH]1 + Cl	chlorination of a saturated carbon	-24.5
Cc1nc(O)nn1CC(=O)c1cnc[nH]1 + C -> CC(=O)c1cnc[nH]1 + Cc1nc(O)nn1C	exchange of groups with methane	2.5
N#Cc1ncc(-c2ccccc2)cn1 + ClCl -> N#Cc1ncc(-c2cccc(Cl)c2)cn1 + Cl	chlorination of the aromatic ring	-28.6
N#Cc1ncc(-c2ccccc2)cn1 + O[N+](=O)[O-] -> N#Cc1ncc(-c2ccccc2)c([N+](=O)[O-])n1 + O	nitration of the aromatic ring with nitric acid	-22.1
N#Cc1ncc(-c2ccccc2)cn1 + ClCl -> N#Cc1ncc(-c2ccc(Cl)cc2)cn1 + Cl	chlorination of the aromatic ring	-28.7
N#Cc1ncc(-c2ccccc2)cn1 + C -> C#N + Cc1ncc(-c2ccccc2)cn1	exchange of groups with methane	1.0
CCC1(F)CC(F)CO1 + ClCl -> FC1COC(F)(CCCl)C1 + Cl	chlorination of a saturated carbon	-27.0
CCC1(F)CC(F)CO1 + C -> CC + CC1(F)CC(F)CO1	exchange of groups with methane	2.5
CCC1(F)CC(F)CO1 + ClCl -> CC(Cl)C1(F)CC(F)CO1 + Cl	chlorination of a saturated carbon	-28.9
C#Cc1ccnc(N)n1 + [H][H] -> C=Cc1ccnc(N)n1	hydrogenation of the C#C bond to C=C	-44.7
C#Cc1ccnc(N)n1 + O[N+](=O)[O-] -> C#Cc1nc(N)ncc1[N+](=O)[O-] + O	nitration of the aromatic ring with nitric acid	-24.1
C#Cc1ccnc(N)n1 + O[N+](=O)[O-] -> C#Cc1cc([N+](=O)[O-])nc(N)n1 + O	nitration of the aromatic ring with nitric acid	-27.1
C#CCC(C)(C)C(=O)O + ClCl -> C#CCC(C)(CCl)C(=O)O + Cl	chlorination of a saturated carbon	-27.0
C#CCC(C)(C)C(=O)O + CN -> C#CCC(C)(C)C(=O)NC + O	condensation of the acid with methylamine	-6.3
C#CCC(C)(C)C(=O)O -> C#CCC(C)C + O=C=O	loss of carbon dioxide	-5.8
C#CCC(C)(C)C(=O)O + CO -> C#CCC(C)(C)C(=O)OC + O	esterification with methanol	-5.0